Computed bond lengths and angles (gas phase, atoms numbered as in the SMILES, hydrogens last)

**N#CC[C@@H](O)[C@@H](O)CC(=O)O**

{"bond": "N1#C2", "length_angstrom": 1.156}
{"bond": "C2-C3", "length_angstrom": 1.461}
{"bond": "C3-C4", "length_angstrom": 1.524}
{"bond": "C4-O5", "length_angstrom": 1.411}
{"bond": "C4-C6", "length_angstrom": 1.525}
{"bond": "C6-O7", "length_angstrom": 1.417}
{"bond": "C6-C8", "length_angstrom": 1.523}
{"bond": "C8-C9", "length_angstrom": 1.502}
{"bond": "C9=O10", "length_angstrom": 1.209}
{"bond": "C9-O11", "length_angstrom": 1.340}

{"angle": "N1-C2-C3", "value_degrees": 177.9}
{"angle": "C2-C3-C4", "value_degrees": 112.2}
{"angle": "C3-C4-O5", "value_degrees": 105.6}
{"angle": "C3-C4-C6", "value_degrees": 114.6}
{"angle": "O5-C4-C6", "value_degrees": 110.5}
{"angle": "C4-C6-O7", "value_degrees": 103.8}
{"angle": "C4-C6-C8", "value_degrees": 112.7}
{"angle": "O7-C6-C8", "value_degrees": 111.5}
{"angle": "C6-C8-C9", "value_degrees": 112.2}
{"angle": "C8-C9-O10", "value_degrees": 125.6}
{"angle": "C8-C9-O11", "value_degrees": 112.1}
{"angle": "O10-C9-O11", "value_degrees": 122.3}

**N#CC[C@@H](O)[C@H](O)CC(=O)O**

{"bond": "N1#C2", "length_angstrom": 1.156}
{"bond": "C2-C3", "length_angstrom": 1.461}
{"bond": "C3-C4", "length_angstrom": 1.526}
{"bond": "C4-O5", "length_angstrom": 1.410}
{"bond": "C4-C6", "length_angstrom": 1.524}
{"bond": "C6-O7", "length_angstrom": 1.419}
{"bond": "C6-C8", "length_angstrom": 1.520}
{"bond": "C8-C9", "length_angstrom": 1.503}
{"bond": "C9=O10", "length_angstrom": 1.209}
{"bond": "C9-O11", "length_angstrom": 1.339}

{"angle": "N1-C2-C3", "value_degrees": 179.1}
{"angle": "C2-C3-C4", "value_degrees": 113.9}
{"angle": "C3-C4-O5", "value_degrees": 104.8}
{"angle": "C3-C4-C6", "value_degrees": 114.4}
{"angle": "O5-C4-C6", "value_degrees": 109.1}
{"angle": "C4-C6-O7", "value_degrees": 104.4}
{"angle": "C4-C6-C8", "value_degrees": 113.8}
{"angle": "O7-C6-C8", "value_degrees": 110.8}
{"angle": "C6-C8-C9", "value_degrees": 111.4}
{"angle": "C8-C9-O10", "value_degrees": 125.5}
{"angle": "C8-C9-O11", "value_degrees": 112.1}
{"angle": "O10-C9-O11", "value_degrees": 122.5}

**C=C[C@@H](N/C=C/C(C)C)OC(C)=O**

{"bond": "C1=C2", "length_angstrom": 1.330}
{"bond": "C2-C3", "length_angstrom": 1.498}
{"bond": "C3-N4", "length_angstrom": 1.421}
{"bond": "N4-C5", "length_angstrom": 1.401}
{"bond": "C5=C6", "length_angstrom": 1.336}
{"bond": "C6-C7", "length_angstrom": 1.500}
{"bond": "C7-C8", "length_angstrom": 1.528}
{"bond": "C7-C9", "length_angstrom": 1.528}
{"bond": "C3-O10", "length_angstrom": 1.450}
{"bond": "O10-C11", "length_angstrom": 1.347}
{"bond": "C11-C12", "length_angstrom": 1.499}
{"bond": "C11=O13", "length_angstrom": 1.204}

{"angle": "C1-C2-C3", "value_degrees": 125.0}
{"angle": "C2-C3-N4", "value_degrees": 110.1}
{"angle": "C2-C3-O10", "value_degrees": 109.7}
{"angle": "N4-C3-O10", "value_degrees": 110.1}
{"angle": "C3-N4-C5", "value_degrees": 119.7}
{"angle": "N4-C5-C6", "value_degrees": 127.1}
{"angle": "C5-C6-C7", "value_degrees": 123.1}
{"angle": "C6-C7-C8", "value_degrees": 110.8}
{"angle": "C6-C7-C9", "value_degrees": 110.4}
{"angle": "C8-C7-C9", "value_degrees": 110.1}
{"angle": "C3-O10-C11", "value_degrees": 117.6}
{"angle": "O10-C11-C12", "value_degrees": 110.5}
{"angle": "O10-C11-O13", "value_degrees": 124.3}
{"angle": "C12-C11-O13", "value_degrees": 125.2}

**NS(=O)(=O)c1ncc(CC(F)(F)F)nc1NNCc1c[nH]nn1**

{"bond": "N1-S2", "length_angstrom": 1.621}
{"bond": "S2=O3", "length_angstrom": 1.422}
{"bond": "S2=O4", "length_angstrom": 1.431}
{"bond": "S2-C5", "length_angstrom": 1.779}
{"bond": "C5:N6", "length_angstrom": 1.316}
{"bond": "N6:C7", "length_angstrom": 1.338}
{"bond": "C7:C8", "length_angstrom": 1.388}
{"bond": "C8-C9", "length_angstrom": 1.502}
{"bond": "C9-C10", "length_angstrom": 1.510}
{"bond": "C10-F11", "length_angstrom": 1.341}
{"bond": "C10-F12", "length_angstrom": 1.334}
{"bond": "C10-F13", "length_angstrom": 1.336}
{"bond": "C8:N14", "length_angstrom": 1.334}
{"bond": "N14:C15", "length_angstrom": 1.334}
{"bond": "C15-N16", "length_angstrom": 1.358}
{"bond": "N16-N17", "length_angstrom": 1.405}
{"bond": "N17-C18", "length_angstrom": 1.473}
{"bond": "C18-C19", "length_angstrom": 1.486}
{"bond": "C19:C20", "length_angstrom": 1.371}
{"bond": "C20:N21", "length_angstrom": 1.349}
{"bond": "N21:N22", "length_angstrom": 1.340}
{"bond": "N22:N23", "length_angstrom": 1.300}
{"bond": "C15:C5", "length_angstrom": 1.420}
{"bond": "N23:C19", "length_angstrom": 1.366}

{"angle": "N1-S2-O3", "value_degrees": 107.5}
{"angle": "N1-S2-O4", "value_degrees": 107.0}
{"angle": "N1-S2-C5", "value_degrees": 106.1}
{"angle": "O3-S2-O4", "value_degrees": 121.2}
{"angle": "O3-S2-C5", "value_degrees": 107.4}
{"angle": "O4-S2-C5", "value_degrees": 106.8}
{"angle": "S2-C5-N6", "value_degrees": 115.6}
{"angle": "S2-C5-C15", "value_degrees": 122.1}
{"angle": "N6-C5-C15", "value_degrees": 122.2}
{"angle": "C5-N6-C7", "value_degrees": 117.8}
{"angle": "N6-C7-C8", "value_degrees": 120.7}
{"angle": "C7-C8-C9", "value_degrees": 122.0}
{"angle": "C7-C8-N14", "value_degrees": 121.9}
{"angle": "C9-C8-N14", "value_degrees": 116.1}

**O=C(O)[C@@H]([SiH3])Nc1ccc([N+](=O)[O-])cc1**

{"bond": "O1=C2", "length_angstrom": 1.203}
{"bond": "C2-O3", "length_angstrom": 1.344}
{"bond": "C2-C4", "length_angstrom": 1.500}
{"bond": "C4-Si5", "length_angstrom": 1.912}
{"bond": "C4-N6", "length_angstrom": 1.446}
{"bond": "N6-C7", "length_angstrom": 1.374}
{"bond": "C7:C8", "length_angstrom": 1.407}
{"bond": "C8:C9", "length_angstrom": 1.378}
{"bond": "C9:C10", "length_angstrom": 1.392}
{"bond": "C10-N11", "length_angstrom": 1.457}
{"bond": "N11=O12", "length_angstrom": 1.224}
{"bond": "N11-O13", "length_angstrom": 1.224}
{"bond": "C10:C14", "length_angstrom": 1.384}
{"bond": "C14:C15", "length_angstrom": 1.387}
{"bond": "C15:C7", "length_angstrom": 1.402}

{"angle": "O1-C2-O3", "value_degrees": 123.6}
{"angle": "O1-C2-C4", "value_degrees": 124.9}
{"angle": "O3-C2-C4", "value_degrees": 111.5}
{"angle": "C2-C4-Si5", "value_degrees": 109.6}
{"angle": "C2-C4-N6", "value_degrees": 108.3}
{"angle": "Si5-C4-N6", "value_degrees": 110.1}
{"angle": "C4-N6-C7", "value_degrees": 122.7}
{"angle": "N6-C7-C8", "value_degrees": 118.7}
{"angle": "N6-C7-C15", "value_degrees": 122.5}
{"angle": "C8-C7-C15", "value_degrees": 118.8}
{"angle": "C7-C8-C9", "value_degrees": 120.9}
{"angle": "C8-C9-C10", "value_degrees": 119.1}
{"angle": "C9-C10-N11", "value_degrees": 119.3}
{"angle": "C9-C10-C14", "value_degrees": 121.3}

**N#Cc1ccc([C@@H]2C=CC3=CC=C[C@@H]32)cc1**

{"bond": "N1#C2", "length_angstrom": 1.158}
{"bond": "C2-C3", "length_angstrom": 1.434}
{"bond": "C3:C4", "length_angstrom": 1.397}
{"bond": "C4:C5", "length_angstrom": 1.385}
{"bond": "C5:C6", "length_angstrom": 1.398}
{"bond": "C6-C7", "length_angstrom": 1.511}
{"bond": "C7-C8", "length_angstrom": 1.521}
{"bond": "C8=C9", "length_angstrom": 1.348}
{"bond": "C9-C10", "length_angstrom": 1.451}
{"bond": "C10=C11", "length_angstrom": 1.351}
{"bond": "C11-C12", "length_angstrom": 1.467}
{"bond": "C12=C13", "length_angstrom": 1.353}
{"bond": "C13-C14", "length_angstrom": 1.497}
{"bond": "C6:C15", "length_angstrom": 1.393}
{"bond": "C15:C16", "length_angstrom": 1.389}
{"bond": "C16:C3", "length_angstrom": 1.394}
{"bond": "C14-C7", "length_angstrom": 1.555}
{"bond": "C14-C10", "length_angstrom": 1.503}

{"angle": "N1-C2-C3", "value_degrees": 179.8}
{"angle": "C2-C3-C4", "value_degrees": 120.0}
{"angle": "C2-C3-C16", "value_degrees": 120.0}
{"angle": "C4-C3-C16", "value_degrees": 120.0}
{"angle": "C3-C4-C5", "value_degrees": 119.9}
{"angle": "C4-C5-C6", "value_degrees": 120.7}
{"angle": "C5-C6-C7", "value_degrees": 120.9}
{"angle": "C5-C6-C15", "value_degrees": 118.9}
{"angle": "C7-C6-C15", "value_degrees": 120.2}
{"angle": "C6-C7-C8", "value_degrees": 112.2}
{"angle": "C6-C7-C14", "value_degrees": 112.9}
{"angle": "C8-C7-C14", "value_degrees": 101.1}
{"angle": "C7-C8-C9", "value_degrees": 112.5}
{"angle": "C8-C9-C10", "value_degrees": 108.7}